Computed conformers (gas phase, atoms numbered as in the SMILES, hydrogens last, machine-learned potential, ±0.004 eV)

CP(C)/C=C\C=C\CCO:

{"conformer": "1", "shape": "C1-P2-C4-C5 131°; C4-C5-C6-C7 -180°; C6-C7-C8-C9 -106°; C7-C8-C9-O10 64°; C8-C9-O10-H25 -49°", "relative_energy_ev": 0.000}
{"conformer": "2", "shape": "C1-P2-C4-C5 -130°; C4-C5-C6-C7 -180°; C6-C7-C8-C9 121°; C7-C8-C9-O10 63°; C8-C9-O10-H25 -177°", "relative_energy_ev": 0.048}
{"conformer": "3", "shape": "C1-P2-C4-C5 129°; C4-C5-C6-C7 180°; C6-C7-C8-C9 -15°; C7-C8-C9-O10 -66°; C8-C9-O10-H25 57°", "relative_energy_ev": 0.049}
{"conformer": "4", "shape": "C1-P2-C4-C5 127°; C4-C5-C6-C7 -179°; C6-C7-C8-C9 114°; C7-C8-C9-O10 176°; C8-C9-O10-H25 65°", "relative_energy_ev": 0.057}
{"conformer": "5", "shape": "C1-P2-C4-C5 -131°; C4-C5-C6-C7 -180°; C6-C7-C8-C9 115°; C7-C8-C9-O10 175°; C8-C9-O10-H25 178°", "relative_energy_ev": 0.058}

c1cnc2c(OCc3nnco3)cccc2c1:

{"conformer": "1", "shape": "C4-C5-O6-C7 63°; C5-O6-C7-C8 62°; O6-C7-C8-N9 95°", "relative_energy_ev": 0.000}
{"conformer": "2", "shape": "C4-C5-O6-C7 -90°; C5-O6-C7-C8 75°; O6-C7-C8-N9 -105°", "relative_energy_ev": 0.001}
{"conformer": "3", "shape": "C4-C5-O6-C7 62°; C5-O6-C7-C8 69°; O6-C7-C8-N9 102°", "relative_energy_ev": 0.002}
{"conformer": "4", "shape": "C4-C5-O6-C7 -66°; C5-O6-C7-C8 175°; O6-C7-C8-N9 117°", "relative_energy_ev": 0.017}
{"conformer": "5", "shape": "C4-C5-O6-C7 -52°; C5-O6-C7-C8 104°; O6-C7-C8-N9 -156°", "relative_energy_ev": 0.019}